Calculated geometry and vibrations of NC(=O)N(C(=O)O)C(F)F, C3H4F2N2O3 (isolated molecules, Å, at the energy minimum):

14
NC(=O)N(C(=O)O)C(F)F
N 1.680 1.012 -0.094
H 2.564 1.156 -0.545
H 1.427 1.564 0.702
H -1.777 0.279 1.386
N -0.319 -0.202 0.023
O 1.301 -0.661 -1.537
O -2.260 -1.405 0.190
F -0.872 1.920 0.672
C 0.925 0.022 -0.589
F 0.054 0.619 2.128
H 0.090 -1.667 -1.666
C -0.803 0.628 1.075
C -1.215 -1.260 -0.378
O -0.795 -2.005 -1.366

Vibrational wavenumbers, cm⁻¹: 33, 66, 105, 159, 201, 251, 304, 405, 456, 473, 480, 555, 599, 653, 731, 765, 788, 827, 916, 1068, 1096, 1110, 1184, 1232, 1283, 1381, 1401, 1484, 1540, 1643, 1741, 1868, 3185, 3214, 3625, 3760
Zero-point energy: 58.0 kcal/mol
Entropy at 298.15 K (vibrations below 60 cm^-1 counted as 60): 403.0 J/(mol K)
Rotational constants (GHz): 1.740, 1.329, 0.869